**Geometry (computed, isolated molecules, Å, at the energy minimum)**

19
C8H6N2O3
H 2.0463 1.3896 1.3038
O 2.4680 1.9133 -2.4992
C -0.8060 0.0330 -0.9271
C -1.0277 -3.0056 0.5793
H -2.9688 -0.6266 0.5230
H -1.6019 -0.3443 -1.5553
H -2.1988 -0.5354 2.0996
C 0.2868 0.6604 -1.5077
C 1.2906 1.1343 -0.6776
N -1.8681 -2.2879 1.0639
O -0.2829 -3.8032 0.1616
H 0.0795 0.2560 2.3363
H 0.3713 0.7873 -2.5751
C 1.2407 1.0028 0.7003
C -0.8881 -0.1163 0.4573
N 2.4497 1.8056 -1.2826
O 3.3214 2.2144 -0.5306
C 0.1398 0.3703 1.2625
C -2.0519 -0.8478 1.0677
SMILES: O=C=NCc1ccc([N+](=O)[O-])cc1

24
C6H13NO3S
H -2.8259 -2.1537 0.2684
H -2.7246 -2.9660 -1.3131
H -1.2045 0.4063 -2.3747
C 2.5339 1.0030 0.9528
H 3.7849 1.1867 2.6534
H 0.9076 0.9553 -1.2468
H -2.3079 1.0489 0.0827
H -0.9080 -1.3109 -2.0566
C 0.7190 0.2255 -0.4508
S -3.1623 -0.6172 -1.5793
O -1.3545 1.1410 0.2025
O 1.3277 -0.9955 -0.7531
C -1.3710 -0.4063 -1.6666
C -0.7696 -0.0360 -0.3223
N 1.2103 0.7696 0.8015
H 2.1462 1.8197 2.9262
C 2.9540 1.7239 2.2050
H 3.3065 2.7158 1.9284
H -0.8856 -0.8687 0.3801
H 2.2762 -0.8029 -0.7682
H 0.5403 1.2022 1.4143
C -3.2442 -2.2065 -0.7333
O 3.3478 0.6358 0.1115
H -4.2963 -2.4700 -0.6620
SMILES: CSC[C@H](O)[C@H](O)NC(C)=O

23
C6H13ClO2Si
O 0.6887 1.3698 2.2722
O -0.0937 2.8026 0.7390
H -1.0260 -2.0077 -2.2021
C 0.5117 1.6568 1.1145
C 0.8669 0.7913 -0.0508
C -0.4954 -1.7152 1.0519
C 2.1770 0.0761 0.1974
C -0.2256 -1.2999 -1.9813
H 0.9338 1.4094 -0.9472
Si -0.5401 -0.4762 -0.3377
H 2.1807 -0.3966 1.1743
H -2.1754 1.2068 -1.1317
H -1.3036 -2.4407 0.9500
H -0.6061 -1.2142 2.0142
H 0.4447 -2.2677 1.0695
H -0.3060 3.2721 1.5558
H 0.7127 -1.8550 -1.9885
H 2.3882 -0.6598 -0.5727
H -2.9845 -0.2536 -0.5554
Cl 3.5638 1.2151 0.1840
H -0.1943 -0.5716 -2.7923
C -2.1626 0.4367 -0.3603
H -2.3548 0.9216 0.5971
SMILES: C[Si](C)(C)[C@H](CCl)C(=O)O

29
C10H17OP
H 3.3164 0.4499 2.5247
H -3.1048 1.7685 3.2052
H 2.8961 -1.1951 1.7608
C -3.1161 -0.1325 2.0573
H -1.1690 -1.6738 -1.5990
C 2.8198 -0.1183 1.7556
C -2.4695 1.0008 2.7915
H 2.6396 -1.1813 -2.2453
C 0.7228 0.6691 -1.0604
C -0.5860 1.0612 -0.4470
C 2.1302 0.5207 0.8146
P 0.4290 -0.2038 -2.6791
H -1.5759 0.7898 3.3598
C -2.3567 0.9218 1.2881
H -4.1915 -0.1374 1.9702
H 2.0305 1.6001 0.7930
H -1.1711 1.7774 -1.0145
H -2.6585 -1.1077 2.1311
H 0.4909 -2.2337 -1.2995
H -0.2798 -2.4988 -2.8808
H -0.4586 -0.1550 1.2470
C -0.1837 -1.8101 -2.0420
C -1.0591 0.5628 0.6968
O 1.5067 -0.1462 -0.1949
H 2.7304 0.2365 -3.3133
H 1.2950 1.5713 -1.3150
H 2.1628 -1.3021 -3.9550
H -2.9512 1.6271 0.7238
C 2.1613 -0.6614 -3.0738
SMILES: C=CO[C@H](/C=C/C1CC1)P(C)C

31
C9H18N2O2
C -1.3007 0.2604 -1.9574
H -1.5565 1.8255 -3.3857
N 0.8092 -0.6539 0.8094
H 2.5709 -2.2196 -1.6619
C 1.8488 -0.8109 1.8202
C -0.9299 0.5274 2.1545
C -0.5363 -0.7393 1.4047
C -1.6745 1.6773 -2.3126
H 1.7738 -0.0165 2.5589
C -1.0522 1.7332 1.2372
O 0.1846 2.0822 0.6342
H 0.1060 -2.0636 -2.2124
H 0.6699 0.7905 -2.0231
H -0.5924 -1.6106 2.0734
H -0.2185 0.7489 2.9522
H 2.8260 -0.7472 1.3461
H -2.7146 1.8392 -2.0502
H 2.5503 -0.4604 -1.1727
H -1.8078 1.5204 0.4713
C 2.0046 -1.3893 -1.2705
C 0.9588 -1.6390 -0.2201
O -2.1199 -0.6177 -1.7423
N 0.0374 0.0185 -1.9188
H -1.2411 -0.9055 0.5886
H -1.0419 2.3910 -1.7864
H 0.6213 1.2330 0.4513
H 0.7865 -2.6739 0.0728
H 1.7708 -1.7778 2.3356
H -1.8967 0.3498 2.6305
H -1.3896 2.6034 1.7994
C 0.5539 -1.2755 -1.6260
SMILES: CC(=O)N[C@H]1C[C@H]1N(C)CCCO

22
C6H12N4
C -0.2124 0.0157 -0.0108
H -1.5504 0.1044 2.2130
C 1.4107 -3.0721 -1.0939
N 1.8820 -0.8125 -0.1498
C 1.1167 0.2703 0.2039
H -2.5516 2.3146 -0.4859
H -1.3873 1.6576 -1.6446
C -1.5442 1.9153 -0.6000
H -0.8668 1.7282 2.0263
H 1.4751 2.2564 0.2619
C 1.0360 -1.7266 -0.5844
N -0.2369 -1.2715 -0.5296
H 0.8147 -3.8560 -0.6273
C -1.6108 1.0241 1.6368
N 1.7023 1.4150 0.7707
N -1.4052 0.7220 0.2230
H 1.2771 -3.1414 -2.1735
H -2.6039 1.4534 1.7662
H -1.0739 -1.7582 -0.7934
H -0.8346 2.7070 -0.3222
H 2.4577 -3.2471 -0.8659
H 2.7058 1.3012 0.7796
SMILES: Cc1nc(N)c(N(C)C)[nH]1